Geometry of O=C(OC[C@H]1CC[C@@H]2CCC[C@@H]2C1)[C@H]1CCS1, C14H22O2S (calculated, gas phase, Å, at the energy minimum):

Rotational constants (GHz): 1.152, 0.165, 0.154

39
C14H22O2S
O 0.23 -2.82 -2.79
C -0.75 -2.32 -2.30
O -0.77 -1.14 -1.67
C 0.51 -0.50 -1.50
C 0.38 0.51 -0.38
C 0.08 -0.17 0.96
C -0.03 0.86 2.07
C 1.25 1.67 2.22
C 1.06 2.90 3.11
C 0.40 3.95 2.18
C 0.75 3.51 0.74
C 1.68 2.29 0.89
C 1.67 1.32 -0.29
C -2.11 -2.95 -2.28
C -2.19 -4.31 -3.00
C -1.95 -5.17 -1.75
S -2.38 -3.76 -0.65
H 0.79 -0.02 -2.44
H 1.25 -1.26 -1.26
H -0.46 1.17 -0.62
H 0.90 -0.87 1.18
H -0.83 -0.76 0.88
H -0.87 1.53 1.86
H -0.27 0.37 3.02
H 2.03 1.01 2.61
H 2.03 3.26 3.45
H 0.46 2.69 4.00
H 0.76 4.95 2.40
H -0.68 3.97 2.33
H -0.16 3.24 0.20
H 1.23 4.30 0.17
H 2.70 2.67 1.02
H 2.50 0.62 -0.17
H 1.84 1.86 -1.22
H -2.88 -2.22 -2.53
H -3.18 -4.47 -3.40
H -1.45 -4.43 -3.79
H -2.61 -6.03 -1.63
H -0.92 -5.47 -1.62